Calculated positions (Å), a relaxed molecule. Atoms in the order of the SMILES, hydrogens last

## CS(=O)(=O)CNC(=O)[C@@H](N)Oc1ccccc1

atom x y z
C1 0.58 1.50 -1.78
S2 -0.55 2.64 -1.05
O3 -0.07 2.99 0.26
O4 -0.87 3.66 -2.00
C5 -2.03 1.67 -0.79
N6 -1.84 0.68 0.22
C7 -1.93 -0.65 -0.06
O8 -2.24 -1.10 -1.14
C9 -1.66 -1.54 1.17
N10 -1.57 -2.90 0.76
O11 -0.53 -1.05 1.89
C12 0.67 -0.88 1.23
C13 1.46 0.17 1.70
C14 2.70 0.42 1.13
C15 3.17 -0.38 0.09
C16 2.38 -1.42 -0.37
C17 1.13 -1.69 0.19
H18 0.75 0.67 -1.09
H19 1.51 2.06 -1.92
H20 0.18 1.17 -2.73
H21 -2.78 2.42 -0.51
H22 -2.32 1.19 -1.73
H23 -1.46 0.96 1.11
H24 -2.47 -1.36 1.88
H25 -1.94 -3.00 -0.17
H26 -2.05 -3.52 1.40
H27 1.07 0.80 2.50
H28 3.29 1.24 1.50
H29 4.14 -0.19 -0.35
H30 2.73 -2.05 -1.17
H31 0.53 -2.51 -0.15

Bonds of each atom but hydrogen, with their lengths:
C1: S2 1.76, H18 1.09, H19 1.09, H20 1.08
S2: C1 1.76, O3 1.44, O4 1.43, C5 1.79
O3: S2 1.44
O4: S2 1.43
C5: S2 1.79, N6 1.43, H21 1.10, H22 1.09
N6: C5 1.43, C7 1.36, H23 1.01
C7: N6 1.36, O8 1.21, C9 1.54
O8: C7 1.21
C9: C7 1.54, N10 1.42, O11 1.43, H24 1.09
N10: C9 1.42, H25 1.01, H26 1.01
O11: C9 1.43, C12 1.38
C12: O11 1.38, C13 1.40, C17 1.40
C13: C12 1.40, C14 1.39, H27 1.09
C14: C13 1.39, C15 1.39, H28 1.08
C15: C14 1.39, C16 1.38, H29 1.08
C16: C15 1.38, C17 1.40, H30 1.08
C17: C12 1.40, C16 1.40, H31 1.07

Double bonds: S2=O3, S2=O4, C7=O8
Aromatic bonds: C12:C13, C12:C17, C13:C14, C14:C15, C15:C16, C16:C17

Angles: C1–S2–O3 109°, C1–S2–O4 109°, C1–S2–C5 104°, O3–S2–O4 120°, O3–S2–C5 106°, O4–S2–C5 107°, S2–C5–N6 112°, C5–N6–C7 122°, N6–C7–O8 124°, N6–C7–C9 113°, O8–C7–C9 123°, C7–C9–N10 109°, C7–C9–O11 110°, N10–C9–O11 115°, C9–O11–C12 119°, O11–C12–C13 115°, O11–C12–C17 125°, C13–C12–C17 120°, C12–C13–C14 120°, C13–C14–C15 120°, C14–C15–C16 119°, C15–C16–C17 122°, C12–C17–C16 119°